Computed bonds broken and formed (gas phase, 298.15 K, bond dissociation enthalpies in kcal/mol, ±0.5 kcal/mol):

N=CCOC(F)(F)F + CCl -> C + N=CC(Cl)OC(F)(F)F; broken H-C in N=CCOC(F)(F)F 87.5, C-Cl in CCl 83.6; formed H-C in C 104.7, C-Cl in N=CC(Cl)OC(F)(F)F 69.5; ΔH 171.1 - 174.2 = -3.1 kcal/mol

N=CCc1ccc(Cl)cc1 + BrBr -> Clc1ccc(CBr)cc1 + N=CBr; broken C-C in N=CCc1ccc(Cl)cc1 76.6, Br-Br in BrBr 46.0; formed C-Br in Clc1ccc(CBr)cc1 58.0, C-Br in N=CBr 71.3; ΔH 122.6 - 129.3 = -6.7 kcal/mol